Vibrations, calculated (gas phase, harmonic)

C[C@H]1CNCN[C@@]1(CC/C(=N/O)C1(F)CNCNC1)[Si](C)(C)C, C15H32FN5OSi:

Frequencies (harmonic, cm-1): 15, 20, 44, 51, 59, 74, 105, 112, 121, 138, 156, 169, 177, 184, 189, 198, 212, 217, 225, 232, 240, 245, 253, 264, 286, 301, 323, 331, 350, 353, 373, 382, 410, 417, 430, 464, 498, 530, 540, 545, 589, 600, 609, 640, 687, 690, 694, 696, 717, 749, 751, 766, 775, 781, 810, 822, 840, 860, 864, 870, 872, 908, 911, 922, 933, 940, 954, 974, 991, 1010, 1034, 1046, 1051, 1061, 1087, 1098, 1122, 1125, 1135, 1148, 1162, 1167, 1169, 1195, 1214, 1239, 1244, 1256, 1259, 1284, 1289, 1299, 1303, 1312, 1319, 1336, 1344, 1345, 1352, 1365, 1374, 1388, 1395, 1401, 1408, 1414, 1426, 1455, 1462, 1465, 1469, 1471, 1472, 1479, 1480, 1482, 1483, 1493, 1493, 1496, 1503, 1506, 1515, 1515, 1523, 1527, 1703, 2964, 2994, 3026, 3028, 3029, 3033, 3043, 3046, 3050, 3063, 3066, 3066, 3072, 3084, 3087, 3102, 3105, 3106, 3111, 3114, 3116, 3121, 3124, 3126, 3127, 3131, 3137, 3512, 3518, 3519, 3524, 3844
Zero-point energy: 302.5 kcal/mol
Entropy at 298.15 K (vibrations below 60 cm^-1 counted as 60): 712.8 J/(mol K)
Rotational constants (GHz): 0.408, 0.128, 0.117

C[C@H]1CNCN[C@@]1(CC/C(=N\O)C1(F)CNCNC1)[Si](C)(C)C, C15H32FN5OSi:

Frequencies (harmonic, cm-1): 19, 23, 31, 56, 68, 69, 98, 120, 128, 138, 160, 173, 184, 187, 197, 205, 208, 214, 228, 232, 235, 243, 251, 273, 284, 310, 322, 324, 362, 366, 375, 388, 408, 422, 443, 469, 476, 482, 492, 510, 572, 582, 638, 652, 666, 682, 688, 691, 695, 746, 763, 774, 778, 787, 816, 835, 842, 853, 856, 864, 879, 902, 910, 930, 944, 945, 958, 984, 995, 1003, 1031, 1044, 1050, 1068, 1088, 1102, 1123, 1142, 1151, 1167, 1171, 1176, 1185, 1205, 1214, 1225, 1234, 1259, 1268, 1285, 1288, 1296, 1296, 1321, 1324, 1329, 1339, 1351, 1353, 1374, 1380, 1384, 1389, 1402, 1414, 1426, 1429, 1459, 1460, 1463, 1464, 1468, 1471, 1474, 1477, 1479, 1492, 1493, 1498, 1505, 1506, 1508, 1508, 1513, 1515, 1531, 1702, 2960, 2971, 2989, 3006, 3022, 3024, 3027, 3027, 3031, 3045, 3058, 3068, 3087, 3090, 3091, 3097, 3098, 3099, 3102, 3103, 3107, 3107, 3111, 3119, 3123, 3129, 3152, 3497, 3503, 3544, 3569, 3842
Zero-point energy: 302.3 kcal/mol
Entropy at 298.15 K (vibrations below 60 cm^-1 counted as 60): 711.0 J/(mol K)
Rotational constants (GHz): 0.440, 0.122, 0.120

C[C@H]1CNCNC[C@H](OC(F)(F)F)C1, C8H15F3N2O:

Frequencies (harmonic, cm-1): 40, 64, 84, 116, 155, 191, 218, 248, 263, 274, 328, 347, 366, 416, 428, 440, 460, 495, 546, 576, 623, 652, 698, 753, 790, 804, 859, 866, 887, 914, 951, 981, 989, 1009, 1061, 1083, 1120, 1133, 1163, 1166, 1172, 1200, 1214, 1238, 1261, 1286, 1292, 1302, 1324, 1340, 1352, 1377, 1394, 1406, 1410, 1422, 1423, 1443, 1467, 1475, 1489, 1502, 1504, 1508, 1510, 1529, 2944, 2958, 2978, 3022, 3034, 3039, 3045, 3063, 3085, 3090, 3098, 3108, 3116, 3570, 3593
Zero-point energy: 153.2 kcal/mol
Entropy at 298.15 K (vibrations below 60 cm^-1 counted as 60): 475.2 J/(mol K)
Rotational constants (GHz): 1.121, 0.458, 0.381

C[C@H]1CNCNC[C@@H](OC(F)(F)F)C1, C8H15F3N2O:

Frequencies (harmonic, cm-1): 36, 59, 69, 120, 144, 211, 217, 226, 247, 290, 311, 335, 357, 397, 408, 449, 485, 493, 502, 550, 634, 640, 680, 698, 799, 834, 856, 888, 906, 924, 953, 978, 1018, 1038, 1048, 1094, 1110, 1135, 1164, 1173, 1193, 1203, 1215, 1222, 1260, 1293, 1301, 1312, 1328, 1338, 1343, 1355, 1389, 1402, 1410, 1414, 1418, 1443, 1471, 1479, 1491, 1502, 1505, 1507, 1508, 1528, 2948, 2981, 2982, 3008, 3016, 3029, 3046, 3063, 3087, 3097, 3101, 3114, 3132, 3578, 3580
Zero-point energy: 153.1 kcal/mol
Entropy at 298.15 K (vibrations below 60 cm^-1 counted as 60): 479.9 J/(mol K)
Rotational constants (GHz): 1.031, 0.443, 0.365

C[C@H]1CNCO[C@H]1C(C)(C)C, C9H19NO:

Frequencies (harmonic, cm-1): 74, 125, 170, 195, 208, 240, 261, 277, 286, 300, 314, 345, 371, 384, 432, 456, 494, 553, 618, 705, 786, 808, 839, 905, 937, 947, 955, 957, 963, 986, 1012, 1039, 1046, 1071, 1084, 1109, 1134, 1185, 1193, 1240, 1257, 1284, 1293, 1318, 1340, 1361, 1381, 1388, 1391, 1398, 1403, 1418, 1426, 1431, 1485, 1489, 1494, 1496, 1500, 1503, 1507, 1511, 1516, 1525, 1531, 2924, 3003, 3024, 3027, 3028, 3036, 3044, 3045, 3088, 3096, 3101, 3106, 3110, 3117, 3122, 3128, 3128, 3148, 3528
Zero-point energy: 173.6 kcal/mol
Entropy at 298.15 K (vibrations below 60 cm^-1 counted as 60): 432.8 J/(mol K)
Rotational constants (GHz): 1.746, 0.863, 0.736

C[C@H]1CNCSC1, C5H11NS:

Frequencies (harmonic, cm-1): 158, 190, 224, 294, 335, 368, 390, 423, 547, 686, 765, 772, 852, 870, 884, 954, 980, 1024, 1099, 1110, 1147, 1170, 1188, 1265, 1276, 1307, 1331, 1346, 1382, 1397, 1413, 1468, 1471, 1489, 1502, 1505, 1508, 3012, 3020, 3028, 3033, 3052, 3079, 3096, 3103, 3112, 3125, 3520
Zero-point energy: 100.5 kcal/mol
Entropy at 298.15 K (vibrations below 60 cm^-1 counted as 60): 348.5 J/(mol K)
Rotational constants (GHz): 3.387, 1.881, 1.312